Effects of one substituent (calculated, isolated molecules, 298.15 K, machine-learned potential, ±2 kJ/mol)

**Bond dissociation enthalpy**

{"substituent": "isopropenyl", "molecule": "C=C(C)c1cccc(C(F)(F)F)c1", "product": "C=C(C)c1c[c]cc(C(F)(F)F)c1 + [H]", "bond_dissociation_enthalpy_kj_per_mol": 473}
{"substituent": "methyl", "molecule": "Cc1cccc(C(F)(F)F)c1", "product": "Cc1c[c]cc(C(F)(F)F)c1 + [H]", "bond_dissociation_enthalpy_kj_per_mol": 473}
{"substituent": "allyl", "molecule": "C=CCc1cccc(C(F)(F)F)c1", "product": "C=CCc1c[c]cc(C(F)(F)F)c1 + [H]", "bond_dissociation_enthalpy_kj_per_mol": 474}
{"substituent": "H", "molecule": "trifluoromethylbenzene, FC(F)(F)c1ccccc1", "product": "FC(F)(F)c1c[c]ccc1 + [H]", "bond_dissociation_enthalpy_kj_per_mol": 474}
{"substituent": "acetyl", "molecule": "CC(=O)c1cccc(C(F)(F)F)c1", "product": "CC(=O)c1c[c]cc(C(F)(F)F)c1 + [H]", "bond_dissociation_enthalpy_kj_per_mol": 474}
{"substituent": "acetoxy", "molecule": "CC(=O)Oc1cccc(C(F)(F)F)c1", "product": "CC(=O)Oc1c[c]cc(C(F)(F)F)c1 + [H]", "bond_dissociation_enthalpy_kj_per_mol": 475}
{"substituent": "fluoro", "molecule": "Fc1cccc(C(F)(F)F)c1", "product": "Fc1c[c]cc(C(F)(F)F)c1 + [H]", "bond_dissociation_enthalpy_kj_per_mol": 476}
{"substituent": "nitro", "molecule": "O=[N+]([O-])c1cccc(C(F)(F)F)c1", "product": "O=[N+]([O-])c1c[c]cc(C(F)(F)F)c1 + [H]", "bond_dissociation_enthalpy_kj_per_mol": 478}

{"substituent": "dimethylamino", "molecule": "COC(=O)c1ncc(N(C)C)cn1", "product": "COC(=O)c1n[c]c(N(C)C)cn1 + [H]", "bond_dissociation_enthalpy_kj_per_mol": 434}
{"substituent": "carbamoyl", "molecule": "COC(=O)c1ncc(C(N)=O)cn1", "product": "COC(=O)c1n[c]c(C(N)=O)cn1 + [H]", "bond_dissociation_enthalpy_kj_per_mol": 435}
{"substituent": "cyclopropyl", "molecule": "COC(=O)c1ncc(C2CC2)cn1", "product": "COC(=O)c1n[c]c(C2CC2)cn1 + [H]", "bond_dissociation_enthalpy_kj_per_mol": 440}
{"substituent": "isopropyl", "molecule": "COC(=O)c1ncc(C(C)C)cn1", "product": "COC(=O)c1n[c]c(C(C)C)cn1 + [H]", "bond_dissociation_enthalpy_kj_per_mol": 441}
{"substituent": "hydroxymethyl", "molecule": "COC(=O)c1ncc(CO)cn1", "product": "COC(=O)c1n[c]c(CO)cn1 + [H]", "bond_dissociation_enthalpy_kj_per_mol": 443}
{"substituent": "phenyl", "molecule": "COC(=O)c1ncc(-c2ccccc2)cn1", "product": "COC(=O)c1n[c]c(-c2ccccc2)cn1 + [H]", "bond_dissociation_enthalpy_kj_per_mol": 444}
{"substituent": "mercapto", "molecule": "COC(=O)c1ncc(S)cn1", "product": "COC(=O)c1n[c]c(S)cn1 + [H]", "bond_dissociation_enthalpy_kj_per_mol": 445}
{"substituent": "ethynyl", "molecule": "C#Cc1cnc(C(=O)OC)nc1", "product": "C#Cc1[c]nc(C(=O)OC)nc1 + [H]", "bond_dissociation_enthalpy_kj_per_mol": 450}

**Imine formation with methylamine with CN**

{"substituent": "phosphono", "molecule": "CC(C)CC(=O)CP(=O)(O)O", "product": "CN=C(CC(C)C)CP(=O)(O)O + O", "reaction_enthalpy_kj_per_mol": -10}
{"substituent": "chloro", "molecule": "CC(C)CC(=O)CCl", "product": "CN=C(CCl)CC(C)C + O", "reaction_enthalpy_kj_per_mol": -6}
{"substituent": "carbamoyl", "molecule": "CC(C)CC(=O)CC(N)=O", "product": "CN=C(CC(N)=O)CC(C)C + O", "reaction_enthalpy_kj_per_mol": -4}
{"substituent": "dimethylamino", "molecule": "CC(C)CC(=O)CN(C)C", "product": "CN=C(CC(C)C)CN(C)C + O", "reaction_enthalpy_kj_per_mol": -3}
{"substituent": "methoxy", "molecule": "COCC(=O)CC(C)C", "product": "CN=C(COC)CC(C)C + O", "reaction_enthalpy_kj_per_mol": -2}
{"substituent": "acetoxy", "molecule": "CC(=O)OCC(=O)CC(C)C", "product": "CN=C(COC(C)=O)CC(C)C + O", "reaction_enthalpy_kj_per_mol": -1}
{"substituent": "diazomethyl", "molecule": "CC(C)CC(=O)CC=[N+]=[N-]", "product": "CN=C(CC=[N+]=[N-])CC(C)C + O", "reaction_enthalpy_kj_per_mol": -1}
{"substituent": "ethyl", "molecule": "CCCC(=O)CC(C)C", "product": "CCCC(CC(C)C)=NC + O", "reaction_enthalpy_kj_per_mol": 5}